# Isomers of C11H21N3O5S (calculated, gas phase, 298.15 K, from a machine-learned potential, ±1.3 kJ/mol)

| isomer | ΔH relative to the lowest isomer listed (kJ/mol) |
| --- | --- |
| C=C[C@H](C)S(=O)(=O)[C@@]1(O)CCCC[C@H]1N(N)C[N+](=O)[O-] | 0.0 |
| C=C[C@H](C)S(=O)(=O)[C@]1(O)CCCC[C@H]1N(N)C[N+](=O)[O-] | 6.6 |
| C=C[C@H](C)S(=O)(=O)[C@]1(O)CCCC[C@@H]1N(N)C[N+](=O)[O-] | 10.5 |
| C=C[C@H](C)S(=O)(=O)[C@@]1(O)CCCC[C@@H]1N(N)C[N+](=O)[O-] | 21.9 |